Reaction thermochemistry, calculated (gas phase, 298.15 K, from a machine-learned potential, ±0.6 kcal/mol):

reaction: type | ΔH (kcal/mol) | ΔG (kcal/mol) | log10 K
N#Cn1nncc1Cl + ClCl (chlorine) → N#Cn1nnc(Cl)c1Cl + Cl (hydrogen chloride): chlorination of the aromatic ring | -24.2 | -23.8 | 17.5
N#Cn1nncc1Cl + O[N+](=O)[O-] (nitric acid) → N#Cn1nnc([N+](=O)[O-])c1Cl + O (water): nitration of the aromatic ring with nitric acid | -18.2 | -17.0 | 12.4
N#Cn1nncc1Cl + O (water) → NC(=O)n1nncc1Cl: addition of water to the C≡N bond | -38.7 | -27.3 | 20.0
N#Cn1nnnc1Br + Cl (hydrogen chloride) → N#Cn1nnnc1Cl + Br (hydrogen bromide): exchange of bromine for chlorine | 1.3 | 1.3 | -1.0
N#Cn1nnnc1Br + O (water) → NC(=O)n1nnnc1Br: addition of water to the C≡N bond | -39.8 | -28.4 | 20.8
N#Cn1nnnc1Cl + O (water) → NC(=O)n1nnnc1Cl: addition of water to the C≡N bond | -40.1 | -28.7 | 21.1
NC#CN1CC1 + ClCl (chlorine) → NC#CN1CC1Cl + Cl (hydrogen chloride): chlorination of a saturated carbon | -28.3 | -27.8 | 20.3
NC#CN1CC1 + [H][H] (hydrogen) → NC=CN1CC1: hydrogenation of the C#C bond to C=C | -52.0 | -42.4 | 31.1
NC(=O)C1(N)CCCC1 + C (methane) → CC1(N)CCCC1 + NC=O (formamide): exchange of groups with methane | 9.8 | 7.5 | -5.5
NC(=O)C1(N)CCCC1 + ClCl (chlorine) → NC(=O)C1(N)CCCC1Cl + Cl (hydrogen chloride): chlorination of a saturated carbon | -32.4 | -31.7 | 23.2
NC(=O)C1(N)CCCC1 + O (water) → N (ammonia) + NC1(C(=O)O)CCCC1: hydrolysis of the C(=O)-N bond | 2.6 | 2.7 | -2.0
NC(=O)C1(N)CCCC1 + ClCl (chlorine) → NC(=O)C1(N)CCC(Cl)C1 + Cl (hydrogen chloride): chlorination of a saturated carbon | -32.8 | -31.5 | 23.1
NC(=O)C1(N)OC1Cl + O (water) → NC(=O)C1(N)OC1O + Cl (hydrogen chloride): exchange of chlorine for hydroxyl | -3.2 | -2.2 | 1.6
NC(=O)C1(N)OC1Cl + O (water) → NC(=O)C(N)(O)C(O)Cl: opening of the epoxide with water | -27.5 | -16.1 | 11.8
NC(=O)C1(N)OC1Cl + C (methane) → CC1(N)OC1Cl + NC=O (formamide): exchange of groups with methane | 6.8 | 4.0 | -2.9
NC(=O)C1(N)OC1Cl + O (water) → N (ammonia) + NC1(C(=O)O)OC1Cl: hydrolysis of the C(=O)-N bond | 4.9 | 4.7 | -3.5
NC(=O)C1(N)OC1Cl + ClCl (chlorine) → NC(=O)C1(N)OC1(Cl)Cl + Cl (hydrogen chloride): chlorination of a saturated carbon | -25.0 | -25.0 | 18.3
NC(=O)C1(O)CCC1 + [H][H] (hydrogen) → CCC(C)(O)C(N)=O: opening of the four-membered ring with hydrogen | -36.2 | -29.0 | 21.3
NC(=O)C1(O)CCC1 + ClCl (chlorine) → NC(=O)C1(O)CC(Cl)C1 + Cl (hydrogen chloride): chlorination of a saturated carbon | -32.7 | -32.2 | 23.6
NC(=O)C1(O)CCC1 + [H][H] (hydrogen) → CCCC(O)C(N)=O: opening of the four-membered ring with hydrogen | -32.0 | -25.2 | 18.5
NC(=O)C1(O)CCC1 + O (water) → N (ammonia) + O=C(O)C1(O)CCC1: hydrolysis of the C(=O)-N bond | 2.8 | 3.0 | -2.2
NC(=O)C1(O)CCC1 + ClCl (chlorine) → NC(=O)C1(O)CCC1Cl + Cl (hydrogen chloride): chlorination of a saturated carbon | -33.4 | -32.7 | 24.0
NC(=O)C1(O)CCC1 + C (methane) → CC1(O)CCC1 + NC=O (formamide): exchange of groups with methane | 7.7 | 5.5 | -4.1
NC(=O)C1(O)CCC1 → NC(=O)C1=CCC1 + O (water): loss of water | 16.0 | 3.3 | -2.4
NC(=O)C1CC1OCF + C (methane) → CC1CC1OCF + NC=O (formamide): exchange of groups with methane | 10.9 | 8.6 | -6.3
NC(=O)C1CC1OCF + [H][H] (hydrogen) → CC(CC(N)=O)OCF: opening of the three-membered ring with hydrogen | -37.7 | -29.9 | 21.9
NC(=O)C1CC1OCF + [H][H] (hydrogen) → NC(=O)CCCOCF: opening of the three-membered ring with hydrogen | -34.7 | -26.3 | 19.3
NC(=O)C1CC1OCF + O (water) → N (ammonia) + O=C(O)C1CC1OCF: hydrolysis of the C(=O)-N bond | 1.5 | 1.8 | -1.3
NC(=O)C1CC1OCF + ClCl (chlorine) → NC(=O)C1CC1(Cl)OCF + Cl (hydrogen chloride): chlorination of a saturated carbon | -27.4 | -26.4 | 19.4
NC(=O)C1CC1OCF + ClCl (chlorine) → NC(=O)C1C(Cl)C1OCF + Cl (hydrogen chloride): chlorination of a saturated carbon | -25.2 | -24.8 | 18.2
NC(=O)C1CCC1NO + O (water) → N (ammonia) + O=C(O)C1CCC1NO: hydrolysis of the C(=O)-N bond | 2.5 | 2.5 | -1.8
NC(=O)C1CCC1NO + ClCl (chlorine) → NC(=O)C1C(Cl)CC1NO + Cl (hydrogen chloride): chlorination of a saturated carbon | -30.9 | -29.7 | 21.8
NC(=O)C1CCC1NO + ClCl (chlorine) → NC(=O)C1(Cl)CCC1NO + Cl (hydrogen chloride): chlorination of a saturated carbon | -28.8 | -27.7 | 20.3
NC(=O)C1CCC1NO + C (methane) → CC1CCC1NO + NC=O (formamide): exchange of groups with methane | 10.8 | 8.4 | -6.1
NC(=O)C1CCC1NO + [H][H] (hydrogen) → CCC(CNO)C(N)=O: opening of the four-membered ring with hydrogen | -30.0 | -22.3 | 16.3
NC(=O)C1CCC1NO + [H][H] (hydrogen) → NC(=O)CCCCNO: opening of the four-membered ring with hydrogen | -31.1 | -22.9 | 16.8
NC(=O)C1CCCCS1 + OO (hydrogen peroxide) → NC(=O)C1CCCCS1=O + O (water): oxidation of the sulfur atom with hydrogen peroxide | -53.4 | -52.0 | 38.1
NC(=O)C1CCCCS1 + ClCl (chlorine) → NC(=O)C1(Cl)CCCCS1 + Cl (hydrogen chloride): chlorination of a saturated carbon | -27.7 | -27.1 | 19.8
NC(=O)C1CCCCS1 + O (water) → N (ammonia) + O=C(O)C1CCCCS1: hydrolysis of the C(=O)-N bond | 4.6 | 4.4 | -3.2
NC(=O)C1CCCCS1 + ClCl (chlorine) → NC(=O)C1SCCCC1Cl + Cl (hydrogen chloride): chlorination of a saturated carbon | -28.1 | -28.0 | 20.5
NC(=O)C1CCCCS1 + C (methane) → CC1CCCCS1 + NC=O (formamide): exchange of groups with methane | 8.7 | 6.1 | -4.5
NC(=O)C1CCCN1 + O (water) → N (ammonia) + O=C(O)C1CCCN1: hydrolysis of the C(=O)-N bond | 2.0 | 2.5 | -1.8
NC(=O)C1CCCN1 + ClCl (chlorine) → NC(=O)C1NCCC1Cl + Cl (hydrogen chloride): chlorination of a saturated carbon | -31.6 | -31.0 | 22.7
NC(=O)C1CCCN1 + ClCl (chlorine) → NC(=O)C1CCC(Cl)N1 + Cl (hydrogen chloride): chlorination of a saturated carbon | -34.8 | -33.9 | 24.9
NC(=O)C1CCCN1 + C (methane) → CC1CCCN1 + NC=O (formamide): exchange of groups with methane | 10.7 | 8.2 | -6.0